Isomers, computed (gas phase, 298.15 K)

C11H13N3O7S (±0.3 kcal/mol)

{"isomer": "CC[C@@H](OC(=O)[C@H]1C[C@@H]1C(C)=O)S(=O)(=O)C(=O)c1nnno1", "relative_enthalpy_kcal_per_mol": 0.6}
{"isomer": "CC[C@@H](OC(=O)[C@@H]1C[C@H]1C(C)=O)S(=O)(=O)C(=O)c1nnno1", "relative_enthalpy_kcal_per_mol": 0.0}
{"isomer": "CC[C@@H](OC(=O)[C@H]1C[C@H]1C(C)=O)S(=O)(=O)C(=O)c1nnno1", "relative_enthalpy_kcal_per_mol": 5.4}
{"isomer": "CC[C@@H](OC(=O)[C@@H]1C[C@@H]1C(C)=O)S(=O)(=O)C(=O)c1nnno1", "relative_enthalpy_kcal_per_mol": 3.7}

C9H13OPS (±0.5 kcal/mol)

{"isomer": "CC(=O)Cc1ccc(P(C)C)s1", "relative_enthalpy_kcal_per_mol": 34.1}
{"isomer": "CSc1ccc(P(C)(C)=O)cc1", "relative_enthalpy_kcal_per_mol": 0.0}
{"isomer": "CC[P@@](C)c1ccc(O)cc1S", "relative_enthalpy_kcal_per_mol": 32.5}
{"isomer": "CP(C)c1cccc([S@@](C)=O)c1", "relative_enthalpy_kcal_per_mol": 50.2}

C4H9NS (±0.16 kcal/mol)

{"isomer": "NC/C=C\\CS", "relative_enthalpy_kcal_per_mol": 1.8}
{"isomer": "NC/C=C/CS", "relative_enthalpy_kcal_per_mol": 0.0}

C6H8F2N4OS (±0.2 kcal/mol)

{"isomer": "CSCc1ncn(C(F)(F)/C=N/O)n1", "relative_enthalpy_kcal_per_mol": 0.0}
{"isomer": "CSCc1ncn(C(F)(F)/C=N\\O)n1", "relative_enthalpy_kcal_per_mol": 0.9}

CH6OSSi (±0.2 kcal/mol)

{"isomer": "CO[SiH2]S", "relative_enthalpy_kcal_per_mol": 0.0}
{"isomer": "O[C@@H]([SiH3])S", "relative_enthalpy_kcal_per_mol": 48.2}
{"isomer": "[SiH3]OCS", "relative_enthalpy_kcal_per_mol": 27.0}

C5H10O2S (±0.18 kcal/mol)

{"isomer": "O[C@@H]1CCC[C@@H](S)O1", "relative_enthalpy_kcal_per_mol": 0.0}
{"isomer": "O[C@@H]1CCC[C@H](S)O1", "relative_enthalpy_kcal_per_mol": 0.9}